Bonds broken and formed, computed (isolated molecules, 298.15 K, bond dissociation enthalpies in kJ/mol, from a machine-learned potential, ±2 kJ/mol):

CC(C)c1cccc(OCCl)c1 + hydrogen bromide, Br -> bromomethane, CBr + CCc1cccc(OCCl)c1
Broken: C-C in CC(C)c1cccc(OCCl)c1 320, Br-H in hydrogen bromide, Br 365
Formed: C-Br in bromomethane, CBr 294, C-H in CCc1cccc(OCCl)c1 365
ΔH = 685 - 659 = 26 kJ/mol